Calculated positions (Å), a relaxed molecule. Atoms in the order of the SMILES, hydrogens last

atom x y z
C1 -1.876 1.889 -2.481
C2 -0.974 1.779 -1.692
C3 0.130 1.631 -0.744
N4 -0.244 0.742 0.349
C5 0.434 -0.329 0.457
C6 0.146 -1.288 1.512
C7 0.857 -2.412 1.620
Cl8 0.566 -3.588 2.834
H9 -2.678 1.989 -3.171
H10 1.020 1.278 -1.278
H11 0.361 2.608 -0.316
H12 1.252 -0.572 -0.233
H13 -0.661 -1.060 2.192
H14 1.666 -2.666 0.950

Bonds of each atom but hydrogen, with their lengths:
C1: C2 1.203, H9 1.063
C2: C1 1.203, C3 1.463
C3: C2 1.463, N4 1.458, H10 1.096, H11 1.091
N4: C3 1.458, C5 1.272
C5: N4 1.272, C6 1.455, H12 1.097
C6: C5 1.455, C7 1.334, H13 1.080
C7: C6 1.334, Cl8 1.715, H14 1.081
Cl8: C7 1.715

Double bonds: N4=C5, C6=C7
Triple bond: C1#C2

SMILES: C#CC/N=C/C=C/Cl